Deprotonation enthalpies, computed (gas phase, 298.15 K, ±0.5 kcal/mol):

NCc1cccc(OCCl)c1:

ion formed,atom,deprotonation enthalpy (kcal/mol)
[NH-]Cc1cccc(OCCl)c1,N,387.5

Cc1ccc(-c2ccc(CN)cc2)cc1:

ion formed,atom,deprotonation enthalpy (kcal/mol)
Cc1ccc(-c2ccc(C[NH-])cc2)cc1,N,389.2

CC(=O)CNCCc1ccccc1:

ion formed,atom,deprotonation enthalpy (kcal/mol)
CC(=O)[CH-]NCCc1ccccc1,C,359.8
[CH2-]C(=O)CNCCc1ccccc1,C,361.1
CC(=O)C[N-]CCc1ccccc1,N,374.9

O=C(O)CC1CCCC1:

ion formed,atom,deprotonation enthalpy (kcal/mol)
O=C([O-])CC1CCCC1,O,345.0
O=C(O)[CH-]C1CCCC1,C,368.0

O=C(O)C(CCO)C1CO1:

ion formed,atom,deprotonation enthalpy (kcal/mol)
O=C([O-])C(CCO)C1CO1,O,329.9

C=Cc1nccc(B(O)O)n1:

ion formed,atom,deprotonation enthalpy (kcal/mol)
C=Cc1nccc(B([O-])O)n1,O,353.1

CCCC(=O)N(C)COC(F)(F)F:

ion formed,atom,deprotonation enthalpy (kcal/mol)
CC[CH-]C(=O)N(C)COC(F)(F)F,C,361.7

O=C(c1ccccc1)C1CCN1:

ion formed,atom,deprotonation enthalpy (kcal/mol)
O=C(c1ccccc1)[C-]1CCN1,C,362.8
O=C(c1ccccc1)C1CC[N-]1,N,375.9